Calculated conformers of O=C(O)c1ccccc1S (isolated molecules, atoms numbered as in the SMILES, hydrogens last, ±0.4 kJ/mol)

conformer	shape	relative energy (kJ/mol)
1	O1-C2-O3-H11 0°; O1-C2-C4-C5 180°; C8-C9-S10-H16 -179°	0.0
2	O1-C2-O3-H11 1°; O1-C2-C4-C5 16°; C8-C9-S10-H16 174°	13.3
3	O1-C2-O3-H11 176°; O1-C2-C4-C5 21°; C8-C9-S10-H16 -120°	22.8